Conformers (computed, isolated molecules, atoms numbered as in the SMILES, hydrogens last, ±0.1 kcal/mol)

**C[Si](C)(C)N[C@@H](F)[C@@H]1SC[C@H](O)C[C@@]1(F)Cl**

conformer: shape | ΔE (kcal/mol)
1: C1-Si2-N5-C6 173°; Si2-N5-C6-F7 -66°; N5-C6-C8-S9 -100°; C10-C11-O12-H32 -57°; C6 on C8 equatorial; O12 on C11 axial; F15 on C14 axial; Cl16 on C14 equatorial | 0.00
2: C1-Si2-N5-C6 2°; Si2-N5-C6-F7 87°; N5-C6-C8-S9 88°; C10-C11-O12-H32 172°; C6 on C8 axial; O12 on C11 equatorial; F15 on C14 equatorial; Cl16 on C14 axial | 1.37
3: C1-Si2-N5-C6 52°; Si2-N5-C6-F7 86°; N5-C6-C8-S9 -180°; C10-C11-O12-H32 -66° | 2.44
4: C1-Si2-N5-C6 -68°; Si2-N5-C6-F7 75°; N5-C6-C8-S9 -65°; C10-C11-O12-H32 172° | 3.02
5: C1-Si2-N5-C6 170°; Si2-N5-C6-F7 86°; N5-C6-C8-S9 65°; C10-C11-O12-H32 -67° | 3.09

**C[Si](C)(C)N[C@@H](F)[C@H]1SC[C@@H](O)C[C@@]1(F)Cl**

1: C1-Si2-N5-C6 43°; Si2-N5-C6-F7 83°; N5-C6-C8-S9 -44°; C10-C11-O12-H32 63°; C6 on C8 equatorial; O12 on C11 axial; F15 on C14 equatorial; Cl16 on C14 axial | 0.00
2: C1-Si2-N5-C6 162°; Si2-N5-C6-F7 69°; N5-C6-C8-S9 -179°; C10-C11-O12-H32 60°; C6 on C8 equatorial; O12 on C11 axial; F15 on C14 equatorial; Cl16 on C14 axial | 1.66
3: C1-Si2-N5-C6 -80°; Si2-N5-C6-F7 77°; N5-C6-C8-S9 -65°; C10-C11-O12-H32 -54°; hydrogen bond N5-H···O12 2.21 Å | 1.77
4: C1-Si2-N5-C6 42°; Si2-N5-C6-F7 -63°; N5-C6-C8-S9 61°; C10-C11-O12-H32 62°; C6 on C8 equatorial; O12 on C11 axial; F15 on C14 equatorial; Cl16 on C14 axial | 2.10

**O=C(C[C@@H]1CCOC1)N1CCCC[C@H]1[N+](=O)[O-]**

1: O1-C2-C3-C4 2°; C2-C3-C4-C5 -174°; O1-C2-N9-C10 -166°; C13-C14-N15-O16 -57° | 0.00
2: O1-C2-C3-C4 96°; C2-C3-C4-C5 -59°; O1-C2-N9-C10 -167°; C13-C14-N15-O16 -54° | 0.65
3: O1-C2-C3-C4 5°; C2-C3-C4-C5 -175°; O1-C2-N9-C10 10°; C13-C14-N15-O16 127° | 0.79
4: O1-C2-C3-C4 0°; C2-C3-C4-C5 56°; O1-C2-N9-C10 -166°; C13-C14-N15-O16 -55° | 1.38
5: O1-C2-C3-C4 2°; C2-C3-C4-C5 59°; O1-C2-N9-C10 -166°; C13-C14-N15-O16 123° | 2.84

**ON[C@@H]1C[C@@H](NNC(F)(F)F)[C@@H]2CCCCC[C@@]12NO**

1: H21-O1-N2-C3 -126°; O1-N2-C3-C4 -66°; C4-C5-N6-N7 -70°; C5-N6-N7-C8 -93°; N6-N7-C8-F9 -170°; hydrogen bond N2-H···O20 2.24 Å | 0.00
2: H21-O1-N2-C3 -125°; O1-N2-C3-C4 58°; C4-C5-N6-N7 68°; C5-N6-N7-C8 -144°; N6-N7-C8-F9 -55°; hydrogen bond N2-H···O20 2.08 Å; hydrogen bond N19-H···O1 2.07 Å | 0.33
3: H21-O1-N2-C3 -99°; O1-N2-C3-C4 -167°; C4-C5-N6-N7 -63°; C5-N6-N7-C8 -149°; N6-N7-C8-F9 -173°; hydrogen bond O1-H···O20 1.96 Å | 1.46
4: H21-O1-N2-C3 101°; O1-N2-C3-C4 45°; C4-C5-N6-N7 -164°; C5-N6-N7-C8 94°; N6-N7-C8-F9 51°; hydrogen bond O1-H···O20 1.93 Å | 2.12
5: H21-O1-N2-C3 -133°; O1-N2-C3-C4 -147°; C4-C5-N6-N7 170°; C5-N6-N7-C8 97°; N6-N7-C8-F9 -173° | 2.55

**ON[C@@H]1C[C@@H](NNC(F)(F)F)[C@@H]2CCCCC[C@]12NO**

1: H21-O1-N2-C3 127°; O1-N2-C3-C4 -73°; C4-C5-N6-N7 70°; C5-N6-N7-C8 115°; N6-N7-C8-F9 169° | 0.00
2: H21-O1-N2-C3 120°; O1-N2-C3-C4 -167°; C4-C5-N6-N7 -174°; C5-N6-N7-C8 -147°; N6-N7-C8-F9 -174° | 1.60
3: H21-O1-N2-C3 135°; O1-N2-C3-C4 46°; C4-C5-N6-N7 -65°; C5-N6-N7-C8 -149°; N6-N7-C8-F9 -174° | 2.59
4: H21-O1-N2-C3 127°; O1-N2-C3-C4 -72°; C4-C5-N6-N7 177°; C5-N6-N7-C8 -176°; N6-N7-C8-F9 -56° | 2.84
5: H21-O1-N2-C3 121°; O1-N2-C3-C4 -178°; C4-C5-N6-N7 -73°; C5-N6-N7-C8 -92°; N6-N7-C8-F9 71°; hydrogen bond O20-H···O1 1.80 Å | 2.99

**ON[C@@H]1C[C@@H](NNC(F)(F)F)[C@H]2CCCCC[C@]21NO**

1: H21-O1-N2-C3 128°; O1-N2-C3-C4 -162°; C4-C5-N6-N7 -66°; C5-N6-N7-C8 -101°; N6-N7-C8-F9 172°; hydrogen bond O20-H···O1 1.94 Å | 0.00
2: H21-O1-N2-C3 -120°; O1-N2-C3-C4 52°; C4-C5-N6-N7 -66°; C5-N6-N7-C8 -101°; N6-N7-C8-F9 -68°; hydrogen bond O20-H···O1 1.88 Å | 0.41
3: H21-O1-N2-C3 -125°; O1-N2-C3-C4 -66°; C4-C5-N6-N7 -157°; C5-N6-N7-C8 96°; N6-N7-C8-F9 -68° | 1.01
4: H21-O1-N2-C3 -126°; O1-N2-C3-C4 -51°; C4-C5-N6-N7 -157°; C5-N6-N7-C8 95°; N6-N7-C8-F9 -68°; hydrogen bond N2-H···O20 2.19 Å | 1.88
5: H21-O1-N2-C3 131°; O1-N2-C3-C4 -73°; C4-C5-N6-N7 -149°; C5-N6-N7-C8 -103°; N6-N7-C8-F9 -62°; hydrogen bond N2-H···O20 2.05 Å | 1.95